Relaxed molecules: computed positions (Å); atoms in the order of the SMILES, hydrogens last

atom,x (Å),y (Å),z (Å)
C1,3.025,2.149,-0.021
C2,2.373,0.825,0.251
O3,2.231,-0.028,-0.597
C4,1.854,0.616,1.667
C5,0.480,1.266,1.769
O6,0.386,2.434,2.100
C7,-0.717,0.488,1.416
C8,-0.705,-0.763,0.934
C9,-1.925,-1.470,0.478
O10,-1.822,-2.826,0.900
P11,-2.170,-1.435,-1.379
C12,-2.294,0.370,-1.666
C13,-0.473,-1.765,-1.987
H14,2.412,2.954,0.384
H15,3.183,2.277,-1.088
H16,3.984,2.183,0.499
H17,1.818,-0.450,1.873
H18,2.496,1.123,2.383
H19,-1.650,1.024,1.547
H20,0.224,-1.301,0.797
H21,-2.811,-0.988,0.907
H22,-2.497,-3.327,0.435
H23,-1.439,0.911,-1.259
H24,-2.345,0.545,-2.740
H25,-3.211,0.755,-1.220
H26,-0.503,-1.790,-3.076
H27,-0.159,-2.749,-1.640
H28,0.258,-1.024,-1.668

Bonds of each atom but hydrogen, with their lengths:
C1: C2 1.501, H14 1.090, H15 1.086, H16 1.091
C2: C1 1.501, O3 1.211, C4 1.523
O3: C2 1.211
C4: C2 1.523, C5 1.523, H17 1.086, H18 1.087
C5: C4 1.523, O6 1.218, C7 1.471
O6: C5 1.218
C7: C5 1.471, C8 1.341, H19 1.084
C8: C7 1.341, C9 1.482, H20 1.082
C9: C8 1.482, O10 1.424, P11 1.873, H21 1.096
O10: C9 1.424, H22 0.961
P11: C9 1.873, C12 1.832, C13 1.833
C12: P11 1.832, H23 1.091, H24 1.089, H25 1.090
C13: P11 1.833, H26 1.090, H27 1.090, H28 1.089

Double bonds: C2=O3, C5=O6, C7=C8

C9 [C@H]: H21, O10, P11 anticlockwise seen from C8
C7=C8 E: C5 and C9 on opposite sides

SMILES: CC(=O)CC(=O)/C=C/[C@H](O)P(C)C

atom,x (Å),y (Å),z (Å)
O1,-1.100,-0.051,-1.732
C2,-1.078,-0.231,-0.552
C3,-2.269,-0.702,0.252
Cl4,-2.584,0.316,1.674
O5,0.001,-0.102,0.259
N6,1.168,0.284,-0.458
C7,2.089,0.506,0.396
S8,3.681,0.984,-0.108
H9,-2.093,-1.714,0.606
H10,-3.140,-0.671,-0.391
H11,1.935,0.412,1.466
H12,3.388,0.970,-1.415

Bonds of each atom but hydrogen, with their lengths:
O1: C2 1.194
C2: O1 1.194, C3 1.512, O5 1.356
C3: C2 1.512, Cl4 1.777, H9 1.086, H10 1.083
Cl4: C3 1.777
O5: C2 1.356, N6 1.423
N6: O5 1.423, C7 1.275
C7: N6 1.275, S8 1.737, H11 1.085
S8: C7 1.737, H12 1.340

Double bonds: O1=C2, N6=C7

N6=C7 E: O5 and S8 on opposite sides

SMILES: O=C(CCl)O/N=C/S